A relaxed molecule: computed positions (bohr); atoms in the order of the SMILES, hydrogens last

CCc1ccc(C(C)(C)C)o1

Aromatic bonds: C3:C4, C3:O11, C4:C5, C5:C6, C6:O11

27
CCc1ccc(C(C)(C)C)o1
C 6.870 3.892 -0.659
C 5.535 1.381 -0.238
C 2.740 1.646 -0.300
C 1.154 3.619 -0.692
C -1.365 2.624 -0.528
C -1.133 0.118 -0.045
C -2.974 -1.991 0.353
C -5.654 -0.980 0.030
C -2.654 -3.058 3.026
C -2.484 -4.085 -1.583
O 1.374 -0.507 0.100
H 6.372 4.692 -2.490
H 8.909 3.646 -0.604
H 6.349 5.253 0.794
H 6.111 0.020 -1.681
H 6.094 0.574 1.576
H 1.702 5.541 -1.056
H -3.107 3.648 -0.742
H -6.058 0.502 1.403
H -5.934 -0.214 -1.861
H -7.007 -2.504 0.314
H -3.030 -1.608 4.438
H -0.739 -3.758 3.307
H -3.968 -4.619 3.324
H -3.809 -5.637 -1.292
H -2.718 -3.374 -3.501
H -0.570 -4.819 -1.396